Conformers (computed, gas phase, atoms numbered as in the SMILES, hydrogens last, machine-learned potential, ±0.004 eV)

N#C[C@@H]1CCC[C@H](O)C1:

conformer  shape                                                        energy above the lowest (eV)
1          C6-C7-O8-H18 179°; C2 on C3 equatorial; O8 on C7 equatorial  0.000
2          C6-C7-O8-H18 57°; C2 on C3 equatorial; O8 on C7 equatorial   0.002
3          C6-C7-O8-H18 -72°; C2 on C3 axial; O8 on C7 axial            0.034
4          C6-C7-O8-H18 55°; C2 on C3 axial; O8 on C7 axial             0.087
5          C6-C7-O8-H18 174°                                            0.274

C=C[C@@H](CC#N)S/C=C/C:

conformer  shape                                                                    energy above the lowest (eV)
1          C1-C2-C3-C4 -11°; C2-C3-C4-C5 -64°; C2-C3-S7-C8 -63°; C3-S7-C8-C9 -134°  0.000
2          C1-C2-C3-C4 125°; C2-C3-C4-C5 -64°; C2-C3-S7-C8 63°; C3-S7-C8-C9 136°    0.007
3          C1-C2-C3-C4 126°; C2-C3-C4-C5 57°; C2-C3-S7-C8 65°; C3-S7-C8-C9 138°     0.033
4          C1-C2-C3-C4 126°; C2-C3-C4-C5 -173°; C2-C3-S7-C8 65°; C3-S7-C8-C9 135°   0.038
5          C1-C2-C3-C4 125°; C2-C3-C4-C5 56°; C2-C3-S7-C8 65°; C3-S7-C8-C9 -138°    0.046

C=C[C@@H](CC#N)S/C=C\C:

conformer  shape                                                                    energy above the lowest (eV)
1          C1-C2-C3-C4 -9°; C2-C3-C4-C5 -63°; C2-C3-S7-C8 -63°; C3-S7-C8-C9 -146°   0.000
2          C1-C2-C3-C4 -9°; C2-C3-C4-C5 -175°; C2-C3-S7-C8 -64°; C3-S7-C8-C9 -130°  0.003
3          C1-C2-C3-C4 -9°; C2-C3-C4-C5 -175°; C2-C3-S7-C8 -65°; C3-S7-C8-C9 -134°  0.003
4          C1-C2-C3-C4 122°; C2-C3-C4-C5 -63°; C2-C3-S7-C8 64°; C3-S7-C8-C9 178°    0.019
5          C1-C2-C3-C4 122°; C2-C3-C4-C5 57°; C2-C3-S7-C8 65°; C3-S7-C8-C9 177°     0.042

CC(C)(C)c1cccc(/C=C/CC(=O)O)c1:

conformer  shape                                                                                                    energy above the lowest (eV)
1          C1-C2-C5-C6 179°; C8-C9-C10-C11 166°; C10-C11-C12-C13 -130°; C11-C12-C13-O14 -16°; C12-C13-O15-H33 178°  0.000
2          C1-C2-C5-C6 -119°; C8-C9-C10-C11 14°; C10-C11-C12-C13 129°; C11-C12-C13-O14 12°; C12-C13-O15-H33 -178°   0.004